## Computed conformers (isolated molecules, atoms numbered as in the SMILES, hydrogens last, from a machine-learned potential, ±0.4 kJ/mol)

### CO[C@@](O)(Cc1ccco1)[C@@H]1CO1

conformer	shape	energy above the lowest (kJ/mol)
1	C1-O2-C3-O4 -59°; O2-C3-O4-H17 -74°; O2-C3-C5-C6 58°; C3-C5-C6-C7 96°; O2-C3-C11-C12 159°; hydrogen bond O4-H···O13 2.11 Å	0.00
2	C1-O2-C3-O4 -58°; O2-C3-O4-H17 -76°; O2-C3-C5-C6 166°; C3-C5-C6-C7 -104°; O2-C3-C11-C12 158°; hydrogen bond O4-H···O13 2.10 Å	2.98
3	C1-O2-C3-O4 -53°; O2-C3-O4-H17 -73°; O2-C3-C5-C6 -67°; C3-C5-C6-C7 -64°; O2-C3-C11-C12 158°; hydrogen bond O4-H···O13 2.11 Å	7.53
4	C1-O2-C3-O4 61°; O2-C3-O4-H17 72°; O2-C3-C5-C6 -57°; C3-C5-C6-C7 115°; O2-C3-C11-C12 154°	7.91
5	C1-O2-C3-O4 62°; O2-C3-O4-H17 77°; O2-C3-C5-C6 -172°; C3-C5-C6-C7 -98°; O2-C3-C11-C12 155°	10.42

### CO[C@@](O)(Cc1ccco1)[C@H]1CO1

conformer	shape	energy above the lowest (kJ/mol)
1	C1-O2-C3-O4 57°; O2-C3-O4-H17 81°; O2-C3-C5-C6 -60°; C3-C5-C6-C7 114°; O2-C3-C11-C12 112°	0.00
2	C1-O2-C3-O4 -58°; O2-C3-O4-H17 -69°; O2-C3-C5-C6 58°; C3-C5-C6-C7 96°; O2-C3-C11-C12 -3°	1.17
3	C1-O2-C3-O4 -61°; O2-C3-O4-H17 -148°; O2-C3-C5-C6 56°; C3-C5-C6-C7 97°; O2-C3-C11-C12 81°; hydrogen bond O4-H···O13 2.07 Å	4.58
4	C1-O2-C3-O4 -63°; O2-C3-O4-H17 -51°; O2-C3-C5-C6 59°; C3-C5-C6-C7 91°; O2-C3-C11-C12 114°	5.60
5	C1-O2-C3-O4 36°; O2-C3-O4-H17 78°; O2-C3-C5-C6 -63°; C3-C5-C6-C7 110°; O2-C3-C11-C12 -34°	7.53

### C=C[C@@H](O/C=C/c1ccc(N)cc1)C(=O)O

conformer	shape	energy above the lowest (kJ/mol)
1	C1-C2-C3-O4 4°; C2-C3-O4-C5 -87°; C3-O4-C5-C6 14°; C5-C6-C7-C8 28°; C9-C10-N11-H25 -27°	0.00
2	C1-C2-C3-O4 3°; C2-C3-O4-C5 -162°; C3-O4-C5-C6 -9°; C5-C6-C7-C8 154°; C9-C10-N11-H25 -26°	0.59
3	C1-C2-C3-O4 134°; C2-C3-O4-C5 -175°; C3-O4-C5-C6 3°; C5-C6-C7-C8 -157°; C9-C10-N11-H25 27°	1.13
4	C1-C2-C3-O4 -136°; C2-C3-O4-C5 -162°; C3-O4-C5-C6 -8°; C5-C6-C7-C8 -25°; C9-C10-N11-H25 27°	3.46
5	C1-C2-C3-O4 4°; C2-C3-O4-C5 -157°; C3-O4-C5-C6 176°; C5-C6-C7-C8 -21°; C9-C10-N11-H25 28°	5.91

### C=C(C)[C@@H]1C(=O)OC[C@@H]1CC(C)=O

conformer	shape	energy above the lowest (kJ/mol)
1	C1-C2-C4-C5 9°; C8-C9-C10-C11 72°; C9-C10-C11-C12 -175°	0.00
2	C1-C2-C4-C5 -151°; C8-C9-C10-C11 72°; C9-C10-C11-C12 -179°	2.87
3	C1-C2-C4-C5 -135°; C8-C9-C10-C11 65°; C9-C10-C11-C12 178°	4.10

### C=C(C)[C@@H]1C(=O)OC[C@H]1CC(C)=O

conformer	shape	energy above the lowest (kJ/mol)
1	C1-C2-C4-C5 -131°; C8-C9-C10-C11 -67°; C9-C10-C11-C12 -178°	0.00
2	C1-C2-C4-C5 111°; C8-C9-C10-C11 -67°; C9-C10-C11-C12 -177°	2.41
3	C1-C2-C4-C5 108°; C8-C9-C10-C11 -71°; C9-C10-C11-C12 179°	4.10
4	C1-C2-C4-C5 -131°; C8-C9-C10-C11 62°; C9-C10-C11-C12 172°	5.72
5	C1-C2-C4-C5 -120°; C8-C9-C10-C11 -70°; C9-C10-C11-C12 180°	6.63

### NC(=O)CC(=O)[C@@H](O)c1ccco1

conformer	shape	energy above the lowest (kJ/mol)
1	H14-N1-C2-O3 -167°; N1-C2-C4-C5 -37°; C2-C4-C5-O6 33°; C4-C5-C7-O8 -176°; C5-C7-O8-H19 -4°; hydrogen bond N1-H···O6 2.03 Å; hydrogen bond O8-H···O6 1.97 Å	0.00
2	H14-N1-C2-O3 -9°; N1-C2-C4-C5 -41°; C2-C4-C5-O6 36°; C4-C5-C7-O8 -179°; C5-C7-O8-H19 -2°; hydrogen bond N1-H···O6 2.04 Å; hydrogen bond O8-H···O6 1.97 Å	0.03
3	H14-N1-C2-O3 8°; N1-C2-C4-C5 44°; C2-C4-C5-O6 -51°; C4-C5-C7-O8 176°; C5-C7-O8-H19 1°; hydrogen bond N1-H···O6 2.08 Å; hydrogen bond O8-H···O6 1.98 Å	0.44
4	H14-N1-C2-O3 170°; N1-C2-C4-C5 154°; C2-C4-C5-O6 138°; C4-C5-C7-O8 -168°; C5-C7-O8-H19 -7°; hydrogen bond O8-H···O6 2.00 Å	4.39
5	H14-N1-C2-O3 6°; N1-C2-C4-C5 163°; C2-C4-C5-O6 125°; C4-C5-C7-O8 -171°; C5-C7-O8-H19 -8°; hydrogen bond O8-H···O6 1.98 Å	5.82